A relaxed molecule: calculated positions (Å); atoms in the order of the SMILES, hydrogens last

# CC(=O)/C=C/C=N\OC(F)(F)F

C1: at (-0.422, -2.667, -1.239)
C2: at (0.571, -1.865, -2.036)
O3: at (1.098, -2.305, -3.039)
C4: at (0.920, -0.495, -1.584)
C5: at (0.410, 0.094, -0.492)
C6: at (0.811, 1.440, -0.120)
N7: at (0.414, 2.128, 0.885)
O8: at (-0.524, 1.388, 1.645)
C9: at (-0.922, 2.150, 2.704)
F10: at (-1.785, 1.412, 3.380)
F11: at (-1.517, 3.269, 2.322)
F12: at (0.086, 2.470, 3.501)
H13: at (-0.556, -3.632, -1.716)
H14: at (-1.378, -2.148, -1.186)
H15: at (-0.066, -2.809, -0.219)
H16: at (1.638, 0.018, -2.212)
H17: at (-0.308, -0.411, 0.138)
H18: at (1.531, 1.964, -0.734)